## Computed geometry and vibrations (isolated molecules, Å, at the energy minimum)

### C#Cc1cc(Nc2ncn[nH]2)cc2c3c(ccc12)C[C@@H](O)SC3, C17H14N4OS

Harmonic vibrations (cm^-1): 24, 39, 48, 52, 70, 96, 112, 121, 156, 177, 213, 266, 272, 289, 293, 300, 314, 324, 360, 370, 376, 405, 412, 422, 441, 469, 514, 552, 566, 593, 609, 624, 638, 645, 663, 673, 680, 688, 740, 747, 751, 792, 819, 833, 846, 875, 879, 894, 902, 903, 910, 972, 979, 989, 999, 1042, 1064, 1092, 1113, 1138, 1179, 1190, 1208, 1222, 1227, 1235, 1244, 1247, 1261, 1273, 1277, 1290, 1306, 1352, 1381, 1401, 1418, 1426, 1444, 1459, 1469, 1481, 1490, 1509, 1556, 1601, 1624, 1647, 1649, 1667, 2162, 3035, 3048, 3101, 3108, 3143, 3174, 3181, 3203, 3258, 3275, 3460, 3652, 3680, 3799
Zero-point energy: 7.696 eV
Entropy at 298.15 K (vibrations below 60 cm^-1 counted as 60): 602.2 J/(mol K)
Rotational constants (GHz): 0.305, 0.170, 0.113

37
C#Cc1cc(Nc2ncn[nH]2)cc2c3c(ccc12)C[C@@H](O)SC3
C -1.1566 4.2376 -2.8276
C -1.0036 3.3539 -2.0192
C -0.8257 2.3061 -1.0622
C -1.2033 2.5151 0.2420
C -1.0481 1.4987 1.2112
N -1.4670 1.8175 2.5079
C -1.4598 1.0144 3.6128
N -1.0518 -0.2356 3.7122
C -1.2776 -0.5139 5.0317
N -1.7890 0.4624 5.7424
N -1.9040 1.4527 4.8102
C -0.5113 0.2836 0.8600
C -0.1075 0.0391 -0.4771
C 0.4498 -1.2112 -0.8755
C 0.8204 -1.4218 -2.1898
C 0.6674 -0.3990 -3.1481
C 0.1323 0.8121 -2.7935
C -0.2641 1.0533 -1.4599
C 1.4478 -2.7380 -2.5413
C 2.7319 -2.9549 -1.7380
O 3.7250 -2.0173 -2.0786
S 2.3874 -2.9471 0.0544
C 0.6632 -2.3540 0.0698
H -1.2927 5.0162 -3.5366
H -1.6265 3.4715 0.5224
H -1.8479 2.7379 2.6280
H -1.0529 -1.4708 5.4678
H -2.2701 2.3482 5.0734
H -0.4116 -0.4723 1.6187
H 0.9774 -0.5808 -4.1685
H 0.0089 1.5975 -3.5256
H 0.7617 -3.5638 -2.3357
H 1.7078 -2.7683 -3.5988
H 3.1603 -3.9258 -1.9744
H 3.4488 -1.1629 -1.7330
H 0.0069 -3.1869 -0.1877
H 0.4742 -2.0932 1.1065

### COC(CNC(C)=O)(CC(C)=O)OC, C9H17NO4

Harmonic vibrations (cm^-1): 50, 55, 73, 86, 89, 98, 108, 129, 142, 150, 177, 210, 217, 249, 273, 306, 332, 351, 386, 397, 469, 477, 504, 544, 585, 633, 647, 670, 783, 817, 852, 872, 953, 974, 999, 1006, 1058, 1084, 1101, 1111, 1137, 1162, 1181, 1185, 1194, 1210, 1227, 1238, 1279, 1312, 1332, 1374, 1396, 1406, 1409, 1450, 1467, 1476, 1477, 1479, 1484, 1489, 1496, 1506, 1512, 1521, 1526, 1568, 1740, 1786, 3026, 3027, 3042, 3049, 3056, 3091, 3097, 3099, 3105, 3119, 3135, 3140, 3142, 3156, 3161, 3165, 3661
Zero-point energy: 7.148 eV
Entropy at 298.15 K (vibrations below 60 cm^-1 counted as 60): 548.2 J/(mol K)
Rotational constants (GHz): 0.803, 0.580, 0.442

31
COC(CNC(C)=O)(CC(C)=O)OC
C -2.1475 0.9188 1.7511
O -0.8595 1.1614 1.2121
C -0.0726 0.0038 0.9685
C 1.2296 0.5679 0.3919
N 0.9945 1.4394 -0.7379
C 0.9801 1.0002 -2.0207
C 0.7080 2.0579 -3.0622
O 1.2022 -0.1619 -2.3241
C -0.7616 -0.9533 0.0066
C 0.0727 -2.1349 -0.4693
C -0.4887 -2.8578 -1.6643
O 1.0977 -2.4824 0.0677
O 0.1169 -0.7243 2.1478
C 0.8175 -0.0662 3.1897
H -2.8349 0.5411 0.9922
H -2.5138 1.8757 2.1121
H -2.1018 0.2119 2.5796
H 1.8716 -0.2515 0.0832
H 1.7301 1.1500 1.1625
H 0.6293 2.3539 -0.5460
H 0.0504 1.6424 -3.8201
H 1.6505 2.3183 -3.5407
H 0.2665 2.9610 -2.6458
H -1.1188 -0.4035 -0.8646
H -1.6385 -1.3771 0.5026
H -0.0076 -3.8252 -1.7687
H -0.2766 -2.2494 -2.5441
H -1.5692 -2.9760 -1.5834
H 0.4885 0.9678 3.3003
H 0.5899 -0.6139 4.0994
H 1.8951 -0.0940 3.0247

### C[Si](C)(C)c1nc2c([nH]1)CCCC2, C10H18N2Si

Harmonic vibrations (cm^-1): 19, 54, 77, 117, 152, 169, 171, 182, 185, 187, 208, 241, 250, 310, 328, 358, 410, 488, 497, 533, 637, 669, 672, 679, 699, 704, 718, 735, 767, 780, 836, 863, 866, 867, 872, 928, 950, 977, 1000, 1083, 1104, 1156, 1166, 1180, 1196, 1266, 1268, 1284, 1287, 1288, 1294, 1322, 1368, 1379, 1385, 1399, 1440, 1456, 1461, 1463, 1468, 1473, 1480, 1486, 1490, 1493, 1506, 1514, 1644, 3016, 3022, 3024, 3028, 3029, 3030, 3033, 3061, 3082, 3087, 3090, 3103, 3108, 3113, 3114, 3120, 3121, 3659
Zero-point energy: 7.240 eV
Entropy at 298.15 K (vibrations below 60 cm^-1 counted as 60): 506.9 J/(mol K)
Rotational constants (GHz): 1.631, 0.362, 0.331

31
C[Si](C)(C)c1nc2c([nH]1)CCCC2
C 0.2915 -2.1544 -2.8637
Si 0.1406 -0.3120 -2.5721
C 1.6346 0.5871 -3.2247
C -1.4107 0.3557 -3.3564
C 0.0410 -0.0491 -0.7265
N -0.0625 1.1429 -0.1531
C -0.1111 0.9110 1.2003
C -0.0339 -0.4287 1.4619
N 0.0601 -1.0319 0.2335
C -0.0523 -1.0734 2.8035
C 0.1969 0.0160 3.8531
C -0.6380 1.2684 3.5787
C -0.2332 1.9465 2.2663
H -0.5722 -2.6942 -2.4706
H 1.1918 -2.5617 -2.4001
H 0.3500 -2.3704 -3.9314
H 1.5791 1.6416 -2.9531
H 2.5547 0.1812 -2.8033
H 1.6965 0.5156 -4.3117
H -2.2912 -0.1901 -3.0163
H -1.5408 1.4032 -3.0836
H -1.3660 0.2876 -4.4444
H 0.1318 -2.0179 0.0580
H 0.7078 -1.8539 2.8802
H -1.0195 -1.5508 2.9873
H -0.0237 -0.3756 4.8463
H 1.2559 0.2859 3.8397
H -1.6928 0.9853 3.5251
H -0.5367 1.9696 4.4074
H -0.9672 2.6989 1.9768
H 0.7195 2.4679 2.3932